## Computed electron affinities of radicals (gas phase, 298.15 K, from a machine-learned potential, ±0.5 kcal/mol)

radical: anion | electron affinity (kcal/mol)
- [O]c1cccc([N+](=O)[O-])n1: O=[N+]([O-])c1cccc([O-])n1 | 80.4